# Computed acidities (isolated molecules, 298.15 K, machine-learned potential, ±0.4 kcal/mol)

## cyanocyclopropane (N#CC1CC1)

ion formed: atom; deprotonation enthalpy (kcal/mol)
N#C[C-]1CC1: C; 377.7

## N#CC1CC1CO

N#CC1CC1C[O-]: O; 360.9
N#C[C-]1CC1CO: C; 365.3

## cyanomethylcyclopropane (N#CCC1CC1)

N#C[CH-]C1CC1: C; 372.2

## N#CCC1CC1C(=O)O

N#CCC1CC1C(=O)[O-]: O; 335.1
N#CCC1C[C-]1C(=O)O: C; 369.1

## carbamoylcyclopropane (NC(=O)C1CC1)

[NH-]C(=O)C1CC1: N; 362.0
NC(=O)[C-]1CC1: C; 387.3

## NC(=O)C1CC1C(=O)O

NC(=O)C1CC1C(=O)[O-]: O; 333.0
[NH-]C(=O)C1CC1C(=O)O: N; 339.0
NC(=O)[C-]1CC1C(=O)O: C; 367.5
NC(=O)C1C[C-]1C(=O)O: C; 367.6

## NC1CC1C(=O)O

NC1CC1C(=O)[O-]: O; 342.8
NC1C[C-]1C(=O)O: C; 378.3

## NC1CC1Cl

[NH-]C1CC1Cl: N; 383.2